Isomers, computed (isolated molecules, 298.15 K, ±0.3 kcal/mol)

C10H11N3O3S

isomer,ΔH relative to the lowest isomer listed (kcal/mol)
OCCSc1c(/C=N/O)ccc2[nH]nc(O)c12,0.0
OCCSc1c(/C=N\O)ccc2[nH]nc(O)c12,2.4

C10H17N3O2S3

isomer,ΔH relative to the lowest isomer listed (kcal/mol)
CS(=O)(=O)[C@@H]1CCS[C@H](CCc2nnns2)CC1,0.0
CS(=O)(=O)[C@@H]1CCS[C@@H](CCc2nnns2)CC1,1.2

C10H9NO5

isomer,ΔH relative to the lowest isomer listed (kcal/mol)
O=C(O)/C=N/OC(=O)COc1ccccc1,0.0
O=C(O)/C=N\OC(=O)COc1ccccc1,2.0